# Computed conformers (gas phase, atoms numbered as in the SMILES, hydrogens last, ±0.004 eV)

## Cl[C@H]1C=C(c2cccs2)C1

conformer: shape; relative energy (eV)
1: C3-C4-C5-C6 180°; 0.000
2: C3-C4-C5-C6 1°; 0.033

## ClCC1=C[C@H]([C@@H]2CO2)C1

conformer: shape | relative energy (eV)
1: Cl1-C2-C3-C4 120°; C4-C5-C6-C7 158° | 0.000
2: Cl1-C2-C3-C4 -120°; C4-C5-C6-C7 155° | 0.004
3: Cl1-C2-C3-C4 -119°; C4-C5-C6-C7 28° | 0.011
4: Cl1-C2-C3-C4 119°; C4-C5-C6-C7 -73° | 0.030
5: Cl1-C2-C3-C4 -118°; C4-C5-C6-C7 -73° | 0.046

## ClCC1=C[C@H](Cl)C1

conformer: shape; relative energy (eV)
1: Cl1-C2-C3-C4 -119°; 0.000
2: Cl1-C2-C3-C4 123°; 0.007

## Clc1ccc(C2=C[C@H](c3ccco3)C2)cc1

conformer: shape | relative energy (eV)
1: C4-C5-C6-C7 -178°; C7-C8-C9-C10 -6° | 0.000
2: C4-C5-C6-C7 -1°; C7-C8-C9-C10 130° | 0.007

## Clc1ccc(C2=C[C@H](c3cccs3)C2)cc1

1: C4-C5-C6-C7 178°; C7-C8-C9-C10 147° | 0.000
2: C4-C5-C6-C7 -178°; C7-C8-C9-C10 -15° | 0.014
3: C4-C5-C6-C7 180°; C7-C8-C9-C10 -153° | 0.068

## Clc1ccc([C@H]2C=C(c3cccs3)C2)cc1

1: C4-C5-C6-C7 141°; C7-C8-C9-C10 177° | 0.000
2: C4-C5-C6-C7 139°; C7-C8-C9-C10 -3° | 0.034